Heats of reaction, computed (isolated molecules, 298.15 K, machine-learned potential, ±0.7 kcal/mol):

| reaction | type | reaction enthalpy (kcal/mol) | ΔG (kcal/mol) |
| --- | --- | --- | --- |
| CC#CCOC(=S)CC(N)=O + C ⇌ CC#CC + COC(=S)CC(N)=O | exchange of groups with methane | 0.9 | -0.3 |
| CC#CCOC(=S)CC(N)=O + [H][H] ⇌ CC=CCOC(=S)CC(N)=O | hydrogenation of the C#C bond to C=C | -41.1 | -31.3 |